Electron affinities of radicals, calculated (isolated molecules, 298.15 K, ±0.5 kcal/mol)

radical: anion, electron affinity (kcal/mol)
- C1CC2C[N]CNC2C1: C1CC2C[N-]CNC2C1, 25.0
- C1CC2CNC[N]C2C1: C1CC2CNC[N-]C2C1, 26.7
- C1CC2C[N]CNC2N1: C1CC2C[N-]CNC2N1, 24.0
- C1[N]C2NCCC2CN1: C1[N-]C2NCCC2CN1, 28.2
- C1CC2CNCNC2[N]1: C1CC2CNCNC2[N-]1, 21.9
- C1CC2C[N]COC2C1: C1CC2C[N-]COC2C1, 28.0
- C1CC2C[N]OC2C1: C1CC2C[N-]OC2C1, 10.2